## Enthalpies of isomers of C9H10N2O3, calculated (isolated molecules, 298.15 K, ±1 kJ/mol)

isomer: relative enthalpy (kJ/mol)
C/C=C(/C(=O)O)c1nc(C(C)=O)c[nH]1: 0.0
C/C=C(\C(=O)O)c1nc(C(C)=O)c[nH]1: 9.7